Computed electron affinities of radicals (gas phase, 298.15 K, machine-learned potential, ±0.5 kcal/mol)

radical: anion; electron affinity (kcal/mol)
N[C]1CCCC1=O: N[C-]1CCCC1=O; 24.0
O=C1CCC[C]1O: O=C1CCC[C-]1O; 29.6
[NH]C1CCCC1=O: [NH-]C1CCCC1=O; 32.5
O=C1CCC[C]1S: O=C1CCC[C-]1S; 37.2
O=C1CCC[C]1F: O=C1CCC[C-]1F; 38.3
CS[C]1CCCC1=O: CS[C-]1CCCC1=O; 38.5
NC1CC[CH]C1=O: NC1CC[CH-]C1=O; 43.0
CSC1CC[CH]C1=O: CSC1CC[CH-]C1=O; 43.8
O=C1CCC[C]1Cl: O=C1CCC[C-]1Cl; 44.0
CP(C)C1CC[CH]C1=O: CP(C)C1CC[CH-]C1=O; 44.2
CP(C)[C]1CCCC1=O: CP(C)[C-]1CCCC1=O; 44.6
O=C1[CH]CCC1CF: O=C1[CH-]CCC1CF; 45.4
O=C1[CH]CCC1F: O=C1[CH-]CCC1F; 46.0
O=C1[CH]CCC1CCl: O=C1[CH-]CCC1CCl; 47.0
O=C1CCC[C]1CF: O=C1CCC[C-]1CF; 47.4
O=C1[CH]CCC1Cl: O=C1[CH-]CCC1Cl; 47.8
O=C1[CH]CCC1O: O=C1[CH-]CCC1O; 47.9
O=C1[CH]CCC1S: O=C1[CH-]CCC1S; 48.9
O=C1[CH]CCC1B(O)O: O=C1[CH-]CCC1B(O)O; 50.6
[O]C1CCCC1=O: O=C1CCCC1[O-]; 52.3
NC(=O)C1CC[CH]C1=O: NC(=O)C1CC[CH-]C1=O; 52.9
O=C1CCC[C]1B(O)O: O=C1CCC[C-]1B(O)O; 54.8
O=C1CCCC1[S]: O=C1CCCC1[S-]; 58.4
NC(=O)[C]1CCCC1=O: NC(=O)[C-]1CCCC1=O; 59.6
O=C(O)[C]1CCCC1=O: O=C(O)[C-]1CCCC1=O; 69.3
[NH]C(=O)C1CCCC1=O: [NH-]C(=O)C1CCCC1=O; 71.0
[O]B(O)C1CCCC1=O: O=C1CCCC1B([O-])O; 76.8
[O]C(=O)C1CCCC1=O: O=C([O-])C1CCCC1=O; 87.2